Proton affinities, calculated (isolated molecules, 298.15 K, machine-learned potential, ±0.5 kcal/mol)

COP(OC)OCC(N)=O:

| ion formed | atom | proton affinity (kcal/mol) |
| --- | --- | --- |
| CO[PH+](OC)OCC(N)=O | P | 229.8 |
| COP(OC)OCC(N)=[OH+] | O | 218.9 |

CC(=O)CC(Cl)CO:

| ion formed | atom | proton affinity (kcal/mol) |
| --- | --- | --- |
| CC(=[OH+])CC(Cl)CO | O | 208.7 |